Conformers, calculated (gas phase, atoms numbered as in the SMILES, hydrogens last, ±0.1 kcal/mol)

C=C(/C=C/[N+](=O)[O-])[C@H]1CO1

{"conformer": "1", "shape": "C1-C2-C3-C4 175°; C3-C4-N5-O6 178°; C1-C2-C8-C9 -77°", "relative_energy_kcal_per_mol": 0.00}
{"conformer": "2", "shape": "C1-C2-C3-C4 -176°; C3-C4-N5-O6 0°; C1-C2-C8-C9 47°", "relative_energy_kcal_per_mol": 1.16}
{"conformer": "3", "shape": "C1-C2-C3-C4 32°; C3-C4-N5-O6 178°; C1-C2-C8-C9 -72°", "relative_energy_kcal_per_mol": 2.65}
{"conformer": "4", "shape": "C1-C2-C3-C4 -34°; C3-C4-N5-O6 0°; C1-C2-C8-C9 -71°", "relative_energy_kcal_per_mol": 2.77}
{"conformer": "5", "shape": "C1-C2-C3-C4 34°; C3-C4-N5-O6 -2°; C1-C2-C8-C9 47°", "relative_energy_kcal_per_mol": 4.36}

O=C(C[C@H]1CO1)C[C@@H](O)c1ccc(F)cc1

{"conformer": "1", "shape": "O1-C2-C3-C4 -114°; C2-C3-C4-C5 -152°; O1-C2-C7-C8 41°; C2-C7-C8-O9 -66°; C7-C8-O9-H25 47°; hydrogen bond O9-H···O1 1.98 Å", "relative_energy_kcal_per_mol": 0.00}
{"conformer": "2", "shape": "O1-C2-C3-C4 -102°; C2-C3-C4-C5 -148°; O1-C2-C7-C8 26°; C2-C7-C8-O9 -65°; C7-C8-O9-H25 57°; hydrogen bond O9-H···O1 2.03 Å", "relative_energy_kcal_per_mol": 0.16}
{"conformer": "3", "shape": "O1-C2-C3-C4 -87°; C2-C3-C4-C5 -144°; O1-C2-C7-C8 -1°; C2-C7-C8-O9 60°; C7-C8-O9-H25 -63°; hydrogen bond O9-H···O1 2.11 Å", "relative_energy_kcal_per_mol": 0.63}
{"conformer": "4", "shape": "O1-C2-C3-C4 -24°; C2-C3-C4-C5 -149°; O1-C2-C7-C8 -10°; C2-C7-C8-O9 62°; C7-C8-O9-H25 -60°; hydrogen bond O9-H···O1 2.07 Å", "relative_energy_kcal_per_mol": 0.80}
{"conformer": "5", "shape": "O1-C2-C3-C4 96°; C2-C3-C4-C5 -22°; O1-C2-C7-C8 -23°; C2-C7-C8-O9 173°; C7-C8-O9-H25 174°", "relative_energy_kcal_per_mol": 1.12}